# Computed proton affinities (gas phase, 298.15 K, ±1.8 kJ/mol)

## CSCC(=O)CN

| ion formed | atom | proton affinity (kJ/mol) |
| --- | --- | --- |
| CSCC(=O)C[NH3+] | N | 916 |
| CSCC(=[OH+])CN | O | 886 |
| C[SH+]CC(=O)CN | S | 851 |

## CSCC(=O)CS

| ion formed | atom | proton affinity (kJ/mol) |
| --- | --- | --- |
| CSCC(=[OH+])CS | O | 850 |
| C[SH+]CC(=O)CS | S | 836 |

## CSCC(C)=O

| ion formed | atom | proton affinity (kJ/mol) |
| --- | --- | --- |
| C[SH+]CC(C)=O | S | 843 |
| CSCC(C)=[OH+] | O | 841 |

## N#CCC(=O)CBr

| ion formed | atom | proton affinity (kJ/mol) |
| --- | --- | --- |
| [NH+]#CCC(=O)CBr | N | 778 |
| N#CCC(=[OH+])CBr | O | 752 |

## N#CCC(=O)CCO

| ion formed | atom | proton affinity (kJ/mol) |
| --- | --- | --- |
| N#CCC(=[OH+])CCO | O | 814 |
| [NH+]#CCC(=O)CCO | N | 802 |

## N#CCC(=O)CF

| ion formed | atom | proton affinity (kJ/mol) |
| --- | --- | --- |
| [NH+]#CCC(=O)CF | N | 780 |
| N#CCC(=[OH+])CF | O | 742 |

## N#CCC(=O)CS

| ion formed | atom | proton affinity (kJ/mol) |
| --- | --- | --- |
| [NH+]#CCC(=O)CS | N | 787 |
| N#CCC(=[OH+])CS | O | 774 |
| N#CCC(=O)C[SH2+] | S | 764 |

## NC(=O)CC(=O)CS

| ion formed | atom | proton affinity (kJ/mol) |
| --- | --- | --- |
| NC(=[OH+])CC(=O)CS | O | 896 |
| NC(=O)CC(=O)C[SH2+] | S | 812 |

## NCC(=O)CC=O

| ion formed | atom | proton affinity (kJ/mol) |
| --- | --- | --- |
| [NH3+]CC(=O)CC=O | N | 914 |

## NCC(=O)CON=O

| ion formed | atom | proton affinity (kJ/mol) |
| --- | --- | --- |
| [NH3+]CC(=O)CON=O | N | 900 |

## NCC(=O)C[N+](=O)[O-]

| ion formed | atom | proton affinity (kJ/mol) |
| --- | --- | --- |
| [NH3+]CC(=O)C[N+](=O)[O-] | N | 879 |

## NCCC(=O)CC=O

| ion formed | atom | proton affinity (kJ/mol) |
| --- | --- | --- |
| [NH3+]CCC(=O)CC=O | N | 952 |